Bonds broken and formed (computed, isolated molecules, 298.15 K, bond dissociation enthalpies in kJ/mol, ±2 kJ/mol)

C#Cc1cc(CC)on1 + chlorine (ClCl) → hydrogen chloride (Cl) + C#Cc1cc(CCCl)on1; broken H-C in C#Cc1cc(CC)on1 428, Cl-Cl in chlorine (ClCl) 242; formed H-Cl in hydrogen chloride (Cl) 431, C-Cl in C#Cc1cc(CCCl)on1 354; ΔH 670 - 785 = -115 kJ/mol